Calculated reaction energies (isolated molecules, 298.15 K, ±0.5 kcal/mol)

| reaction | ΔH (kcal/mol) | ΔG (kcal/mol) |
| --- | --- | --- |
| CC(C)(C)C=CN + hydrogen chloride (Cl) ⇌ CC(C)(C)CC(N)Cl | -15.3 | -4.3 |
| CC(C)(C)C=CN + methane (C) ⇌ C=CN + neopentane (CC(C)(C)C) | 2.3 | 1.9 |
| CC(C)(C)C=CN + hydrogen chloride (Cl) ⇌ CC(C)(C)C(Cl)CN | -11.4 | -0.4 |
| CC(C)(C)C=CN + hydrogen bromide (Br) ⇌ CC(C)(C)CC(N)Br | -17.4 | -6.4 |
| CC(C)(C)C=CN + hydrogen ([H][H]) ⇌ CC(C)(C)CCN | -23.5 | -15.1 |
| CC(C)(C)C=CN + water (O) ⇌ CC(C)(C)C(O)CN | -8.1 | 3.5 |
| CC(C)(C)C=CN + hydrogen bromide (Br) ⇌ CC(C)(C)C(Br)CN | -13.2 | -2.1 |
| CC(C)(C)C=CN + bromine (BrBr) ⇌ CC(C)(C)C(Br)C(N)Br | -28.2 | -16.3 |
| COCC=CN + water (O) ⇌ COCC(O)CN | -7.1 | 4.6 |
| COCC=CN + hydrogen bromide (Br) ⇌ COCC(Br)CN | -12.7 | -2.2 |
| COCC=CN + water (O) ⇌ COCCC(N)O | -12.8 | -1.5 |
| COCC=CN + bromine (BrBr) ⇌ COCC(Br)C(N)Br | -29.2 | -17.8 |
| COCC=CN + 1,3-butadiene (C=CC=C) ⇌ COCC1CC=CCC1N | -36.1 | -21.4 |
| COCC=CN + hydrogen bromide (Br) ⇌ COCCC(N)Br | -17.5 | -7.1 |
| COCC=CN + chlorine (ClCl) ⇌ COC(Cl)C=CN + hydrogen chloride (Cl) | -34.0 | -33.4 |
| CP(C)C=CN + hydrogen bromide (Br) ⇌ CP(C)CC(N)Br | -15.0 | -4.2 |
| CP(C)C=CN + 1,3-butadiene (C=CC=C) ⇌ CP(C)C1CC=CCC1N | -31.6 | -16.5 |
| CP(C)C=CN + chlorine (ClCl) ⇌ CP(C=CN)CCl + hydrogen chloride (Cl) | -27.5 | -27.1 |
| CP(C)C=CN + hydrogen chloride (Cl) ⇌ CP(C)CC(N)Cl | -13.2 | -2.1 |
| CP(C)C=CN + water (O) ⇌ CP(C)CC(N)O | -9.2 | 2.2 |
| CP(C)C=CN + water (O) ⇌ CP(C)C(O)CN | -2.4 | 9.2 |
| CP(C)C=CN + bromine (BrBr) ⇌ CP(C)C(Br)C(N)Br | -26.4 | -14.6 |
| CP(C)C=CN + hydrogen ([H][H]) ⇌ CP(C)CCN | -20.7 | -12.0 |
| Cc1ccc(C=CN)cc1 + hydrogen chloride (Cl) ⇌ Cc1ccc(C(Cl)CN)cc1 | -8.2 | 2.4 |
| Cc1ccc(C=CN)cc1 + bromine (BrBr) ⇌ Cc1ccc(C(Br)C(N)Br)cc1 | -25.9 | -14.3 |
| Cc1ccc(C=CN)cc1 + 1,3-butadiene (C=CC=C) ⇌ Cc1ccc(C2CC=CCC2N)cc1 | -34.3 | -19.6 |
| Cc1ccc(C=CN)cc1 + chlorine (ClCl) ⇌ Cc1ccc(C=CN)cc1Cl + hydrogen chloride (Cl) | -30.4 | -29.7 |
| Cc1ccc(C=CN)cc1 + hydrogen ([H][H]) ⇌ Cc1ccc(CCN)cc1 | -21.8 | -13.3 |
| Cc1ccc(C=CN)cc1 + chlorine (ClCl) ⇌ Cc1ccc(C=CN)c(Cl)c1 + hydrogen chloride (Cl) | -29.5 | -29.2 |
| Cc1ccc(C=CN)cc1 + nitric acid (O[N+](=O)[O-]) ⇌ Cc1ccc(C=CN)cc1[N+](=O)[O-] + water (O) | -29.8 | -27.6 |
| Cc1ccc(C=CN)cc1 + hydrogen chloride (Cl) ⇌ Cc1ccc(CC(N)Cl)cc1 | -13.8 | -2.9 |